Calculated positions (Å) and forces (eV/Å, ±0.009), distorted molecules. Atoms in the order of the SMILES, hydrogens last

## Cc1ccc([C@H]2CC[C@@H](C(F)(F)F)CC2)cc1

Energy above the relaxed shape: 0.357 eV

atom x y z Fx Fy Fz
C1 5.140 -1.038 -0.618 0.000 -0.013 -0.028
C2 3.720 -0.700 -0.264 -0.031 0.023 0.019
C3 3.399 -0.131 0.967 0.020 -0.033 -0.025
C4 2.086 0.206 1.279 -0.043 0.013 -0.003
C5 1.051 -0.013 0.374 0.038 -0.073 -0.169
C6 -0.372 0.353 0.712 0.009 -2.276 -5.354
C7 -0.923 1.415 -0.243 -0.011 -0.029 -0.134
C8 -2.360 1.796 0.103 0.018 0.006 0.000
C9 -3.309 0.597 0.188 0.013 0.009 -0.021
C10 -3.730 0.090 -1.173 0.010 0.018 -0.035
F11 -4.306 1.062 -1.898 0.005 -0.019 0.025
F12 -4.630 -0.898 -1.067 -0.001 0.001 0.005
F13 -2.719 -0.390 -1.915 -0.012 0.002 0.011
C14 -2.725 -0.508 1.072 -0.017 -0.022 0.046
C15 -1.285 -0.877 0.725 0.003 -0.041 -0.149
C16 1.372 -0.587 -0.859 0.023 0.018 0.048
C17 2.683 -0.923 -1.170 0.016 0.000 0.022
H18 5.721 -1.279 0.270 0.005 -0.001 0.012
H19 5.628 -0.198 -1.115 -0.002 0.002 0.003
H20 5.182 -1.889 -1.296 0.003 0.010 0.015
H21 4.185 0.045 1.691 -0.008 0.007 0.000
H22 1.863 0.645 2.244 0.000 0.006 0.019
H23 -0.374 0.728 1.600 0.001 2.396 5.679
H24 -0.867 1.043 -1.266 -0.008 0.023 -0.013
H25 -0.293 2.305 -0.198 0.004 -0.002 0.008
H26 -2.367 2.275 1.085 -0.012 0.003 -0.003
H27 -2.743 2.529 -0.607 0.002 -0.006 0.015
H28 -4.250 0.932 0.629 -0.019 0.003 0.009
H29 -3.365 -1.391 1.041 0.014 0.019 0.004
H30 -2.753 -0.137 2.100 -0.005 -0.005 -0.016
H31 -0.911 -1.598 1.452 0.006 -0.014 0.022
H32 -1.246 -1.364 -0.250 -0.016 -0.016 0.018
H33 0.592 -0.777 -1.584 -0.009 -0.001 -0.010
H34 2.905 -1.370 -2.131 0.004 -0.008 -0.017

## N#C[C@@H](CO)c1ccncc1

Energy above the relaxed shape: 3.175 eV

atom x y z Fx Fy Fz
N1 0.494 -3.187 0.913 -4.254 9.543 -1.958
C2 -0.053 -2.017 0.676 4.783 -12.102 2.342
C3 -0.750 -0.799 0.600 12.647 2.633 2.199
C4 -0.427 -0.083 2.000 -4.080 1.158 -0.918
O5 -1.159 -0.824 3.044 1.459 1.556 -1.389
C6 -0.113 -0.033 -0.517 -1.558 3.450 -0.986
C7 -0.853 1.060 -1.066 0.961 -1.714 -0.126
C8 -0.319 1.823 -2.106 1.653 -1.911 2.409
N9 0.963 1.633 -2.439 0.194 1.231 -1.918
C10 1.720 0.656 -1.927 -1.422 2.981 -1.409
C11 1.171 -0.091 -0.969 2.007 -4.434 1.888
H12 -1.625 -0.927 0.455 -11.375 -1.364 -1.448
H13 -1.071 0.905 1.823 1.907 -1.666 1.001
H14 0.658 0.072 2.144 -0.724 -0.111 0.091
H15 -0.588 -1.565 3.210 0.167 -0.752 0.384
H16 -1.829 1.152 -0.695 -1.394 0.577 0.169
H17 -0.857 2.639 -2.471 -0.527 1.090 -0.967
H18 2.733 0.626 -2.300 0.023 -0.364 0.217
H19 1.834 -0.913 -0.656 -0.467 0.197 0.417